# Proton affinities (computed, gas phase, 298.15 K, ±0.4 kcal/mol)

## CC(=O)N=CCO

{"ion_formed": "CC(=O)[NH+]=CCO", "atom": "N", "proton_affinity_kcal_per_mol": 215.7}
{"ion_formed": "CC(=[OH+])N=CCO", "atom": "O", "proton_affinity_kcal_per_mol": 207.8}

## CC(=O)N=CCl

{"ion_formed": "CC(=O)[NH+]=CCl", "atom": "N", "proton_affinity_kcal_per_mol": 201.3}
{"ion_formed": "CC(=[OH+])N=CCl", "atom": "O", "proton_affinity_kcal_per_mol": 195.6}

## CC(=O)N=CN(C)C

{"ion_formed": "CC(=O)[NH+]=CN(C)C", "atom": "N", "proton_affinity_kcal_per_mol": 231.5}
{"ion_formed": "CC(=[OH+])N=CN(C)C", "atom": "O", "proton_affinity_kcal_per_mol": 225.2}

## CC(=O)N=COC(C)=O

{"ion_formed": "CC(=O)[NH+]=COC(C)=O", "atom": "N", "proton_affinity_kcal_per_mol": 215.1}
{"ion_formed": "CC(=O)OC=NC(C)=[OH+]", "atom": "O", "proton_affinity_kcal_per_mol": 204.3}